## Calculated conformers of C#C[C@@]1(C)CC[C@@H](S(=O)(=O)Nc2cc(/C=N/O)sn2)O1 (gas phase, atoms numbered as in the SMILES, hydrogens last, machine-learned potential, ±0.004 eV)

conformer  shape                                                                                                 energy above the lowest (eV)
1          C6-C7-S8-O9 -55°; C7-S8-N11-C12 73°; S8-N11-C12-C13 28°; C13-C14-C15-N16 -174°; C15-N16-O17-H33 179°  0.000
2          C6-C7-S8-O9 -76°; C7-S8-N11-C12 61°; S8-N11-C12-C13 43°; C13-C14-C15-N16 -179°; C15-N16-O17-H33 180°  0.026
3          C6-C7-S8-O9 58°; C7-S8-N11-C12 64°; S8-N11-C12-C13 47°; C13-C14-C15-N16 -180°; C15-N16-O17-H33 180°   0.027
4          C6-C7-S8-O9 56°; C7-S8-N11-C12 63°; S8-N11-C12-C13 40°; C13-C14-C15-N16 -3°; C15-N16-O17-H33 -180°    0.063
5          C6-C7-S8-O9 -84°; C7-S8-N11-C12 -69°; S8-N11-C12-C13 -38°; C13-C14-C15-N16 1°; C15-N16-O17-H33 178°   0.063